## Reaction thermochemistry (calculated, isolated molecules, 298.15 K, machine-learned potential, ±0.7 kcal/mol)

| reaction | type | heat of reaction (kcal/mol) | ΔG (kcal/mol) | log10 K |
| --- | --- | --- | --- | --- |
| O=S(=O)(OCS)c1ccccc1 + O[N+](=O)[O-] (nitric acid) -> O=[N+]([O-])c1ccccc1S(=O)(=O)OCS + O (water) | nitration of the aromatic ring with nitric acid | -21.3 | -19.5 | 14.3 |
| O=S(=O)(OCS)c1ccccc1 + ClCl (chlorine) -> O=S(=O)(OCS)c1ccccc1Cl + Cl (hydrogen chloride) | chlorination of the aromatic ring | -24.2 | -23.7 | 17.4 |
| CC(=O)CC(Cl)CF -> CC(=O)CC=CF + Cl (hydrogen chloride) | loss of hydrogen chloride | 14.6 | 3.6 | -2.6 |
| CC(=O)CC(Cl)CF + CO (methanol) -> COC(C)(O)CC(Cl)CF | addition of methanol to the carbonyl group | -7.9 | 6.2 | -4.5 |
| O=CC1CN(C2CC2)CCO1 + CN (methylamine) -> CN=CC1CN(C2CC2)CCO1 + O (water) | imine formation with methylamine | -5.7 | -4.2 | 3.1 |
| O=CC1CN(C2CC2)CCO1 + NO (hydroxylamine) -> ON=CC1CN(C2CC2)CCO1 + O (water) | oxime formation | -13.4 | -11.5 | 8.4 |
| CC1CC(c2ccccc2)CCC1C(=O)O + C (methane) -> CC1CCC(c2ccccc2)CC1C + O=CO (formic acid) | exchange of groups with methane | 9.8 | 7.8 | -5.7 |
| CC1CC(c2ccccc2)CCC1C(=O)O + O[N+](=O)[O-] (nitric acid) -> CC1CC(c2ccccc2[N+](=O)[O-])CCC1C(=O)O + O (water) | nitration of the aromatic ring with nitric acid | -27.6 | -25.8 | 18.9 |